# Calculated tautomers (isolated molecules, 298.15 K, ±0.3 to 0.8 kcal/mol)

tautomer A: tautomer B, ΔH (A to B) (kcal/mol), ΔG (A to B) (kcal/mol)
C=CCCC(O)=S: C=CCCC(=O)S, -4.6, -4.7
C=CCC=C(O)S: C=CCCC(=O)S, -17.4, -17.0
COC(=O)C1C=C(O)N(OC)CC1: COC(=O)C1CCN(OC)C(=O)C1, -17.2, -17.7
COC(O)=C1CCN(OC)C(=O)C1: COC(=O)C1CCN(OC)C(=O)C1, -26.8, -26.4
COC(O)=C1C=C(O)N(OC)CC1: COC(=O)C1CCN(OC)C(=O)C1, -40.5, -40.2
O=C(O)C(O)=CCF: O=C(O)C(=O)CCF, -3.7, -3.8
C#CN(OCSC)c1nn[nH]n1: C#CN(OCSC)c1nnn[nH]1, -0.9, -0.7
O=[N+]([O-])c1ccc(C=C(O)C=C(O)C2CC2)cc1: O=C(C=C(O)C1CC1)Cc1ccc([N+](=O)[O-])cc1, -15.9, -15.4
O=C(CC(O)=Cc1ccc([N+](=O)[O-])cc1)C1CC1: O=C(C=C(O)C1CC1)Cc1ccc([N+](=O)[O-])cc1, -6.7, -6.3
O=C(CC(O)=C1CC1)Cc1ccc([N+](=O)[O-])cc1: O=C(C=C(O)C1CC1)Cc1ccc([N+](=O)[O-])cc1, -24.1, -23.2
O=[N+]([O-])c1ccc(CC(O)=CC(O)=C2CC2)cc1: O=C(C=C(O)C1CC1)Cc1ccc([N+](=O)[O-])cc1, -28.2, -27.3
CCOC(=O)c1cccc(N=C(C)O)c1: CCOC(=O)c1cccc(NC(C)=O)c1, -10.1, -10.6
C=C(O)Nc1cccc(C(=O)OCC)c1: CCOC(=O)c1cccc(NC(C)=O)c1, -24.6, -25.0
COc1cccc(CC=CO)c1: COc1cccc(CCC=O)c1, -9.1, -8.9
CC(O)=CN=C=N: CC(=O)CN=C=N, -4.4, -5.2
C=C(O)CN=C=N: CC(=O)CN=C=N, -12.2, -12.8